Computed deprotonation enthalpies (gas phase, 298.15 K, ±0.5 kcal/mol):

OCc1noc(F)n1

ion formed: atom | deprotonation enthalpy (kcal/mol)
[O-]Cc1noc(F)n1: O | 362.8

CCc1ccc(OC)c(C(=O)O)c1

CCc1ccc(OC)c(C(=O)[O-])c1: O | 341.6